**Bond strengths (computed, isolated molecules, 298.15 K, ±0.02 eV)**

CC(C)CSC(=O)CC1CC1:

bond: radicals formed; bond dissociation enthalpy (eV)
- C-H: CC(C)CSC(=O)CC1[CH]C1 + hydrogen atom, [H]; 4.722
- C-H: CC(C)CSC(=O)C[C]1CC1 + hydrogen atom, [H]; 4.654
- C-H: [CH2]C(C)CSC(=O)CC1CC1 + hydrogen atom, [H]; 4.421
- C-H: CC(C)[CH]SC(=O)CC1CC1 + hydrogen atom, [H]; 4.158
- C-H: C[C](C)CSC(=O)CC1CC1 + hydrogen atom, [H]; 4.127
- C-C: [CH2]C(=O)SCC(C)C + [CH]1CC1; 4.059
- C-H: CC(C)CSC(=O)[CH]C1CC1 + hydrogen atom, [H]; 3.864
- C-C: methyl radical, [CH3] + C[CH]CSC(=O)CC1CC1; 3.804
- C-C: isopropyl radical, C[CH]C + [CH2]SC(=O)CC1CC1; 3.604
- C-C: CC(C)CS[C]=O + [CH2]C1CC1; 3.465
- C-S: [CH2]C(C)C + O=C([S])CC1CC1; 3.424
- C-S: CC(C)C[S] + O=[C]CC1CC1; 3.303

CC(C)CSC(=O)CC1CCC1:

- C-H: [CH2]C(C)CSC(=O)CC1CCC1 + hydrogen atom, [H]; 4.418
- C-H: CC(C)CSC(=O)CC1[CH]CC1 + hydrogen atom, [H]; 4.340
- C-H: CC(C)CSC(=O)CC1C[CH]C1 + hydrogen atom, [H]; 4.340
- C-H: CC(C)CSC(=O)C[C]1CCC1 + hydrogen atom, [H]; 4.227
- C-H: CC(C)[CH]SC(=O)CC1CCC1 + hydrogen atom, [H]; 4.135
- C-H: C[C](C)CSC(=O)CC1CCC1 + hydrogen atom, [H]; 4.121
- C-H: CC(C)CSC(=O)[CH]C1CCC1 + hydrogen atom, [H]; 3.971
- C-C: methyl radical, [CH3] + C[CH]CSC(=O)CC1CCC1; 3.791
- C-C: [CH2]C(=O)SCC(C)C + [CH]1CCC1; 3.721
- C-C: isopropyl radical, C[CH]C + [CH2]SC(=O)CC1CCC1; 3.597
- C-C: CC(C)CS[C]=O + [CH2]C1CCC1; 3.562
- C-S: [CH2]C(C)C + O=C([S])CC1CCC1; 3.407
- C-S: CC(C)C[S] + O=[C]CC1CCC1; 3.295